Spider of single atoms of S and Zn, Zn19S20, computed

Start (Å):
S (2.08, 0.05, -0.01); Zn (1.31, 1.63, 0.01); S (-0.50, 1.97, -0.01); Zn (-1.85, 0.79, 0.14); S (-1.74, -0.79, 0.01); Zn (-0.41, -1.89, -0.05); S (1.18, -1.57, 0.05); Zn (3.61, 1.62, 0.86); S (5.14, 2.19, 1.63); Zn (6.32, 2.63, 0.13); S (7.61, 3.19, -1.36); Zn (1.42, 3.61, 0.90); S (2.14, 5.23, 1.49); Zn (2.67, 6.39, 0.17); S (3.11, 7.69, -1.41); Zn (-1.59, 3.67, 1.00); S (-2.16, 5.15, 1.65); Zn (-2.67, 6.31, 0.12); S (-3.18, 7.53, -1.40); Zn (-3.67, 1.51, 0.93); S (-5.19, 2.03, 1.60); Zn (-6.45, 2.63, 0.11); S (-7.73, 3.12, -1.37); Zn (-3.60, -1.43, 0.95); S (-5.23, -2.26, 1.62); Zn (-6.35, -2.69, 0.16); S (-7.53, -3.27, -1.32); Zn (-1.47, -3.52, 0.98); S (-2.12, -5.13, 1.60); Zn (-2.66, -6.37, 0.01); S (-3.06, -7.65, -1.40); Zn (1.68, -3.59, 0.94); S (2.23, -5.15, 1.62); Zn (2.67, -6.36, 0.13); S (3.25, -7.48, -1.39); Zn (3.56, -1.46, 0.96); S (5.33, -2.10, 1.62); Zn (6.45, -2.57, 0.10); S (7.65, -3.11, -1.34)

Relaxed: Zn19S20
Energy released: 59.5 eV, ±2%

Relaxed positions (Å):
S 2.64 2.10 -2.14
Zn 0.47 2.27 -1.54
S -1.34 2.72 -3.10
Zn -1.21 0.56 -2.36
S -2.06 -1.18 -3.64
Zn -0.36 -2.00 -2.10
S 1.70 -2.12 -3.21
Zn 3.32 1.54 -0.00
S 2.40 2.09 2.17
Zn 4.15 0.45 2.48
S 5.45 1.58 0.91
Zn -0.54 5.62 0.49
S 1.21 6.85 0.83
Zn 2.43 5.19 1.40
S 3.80 3.67 2.17
Zn -1.91 3.85 -1.29
S -0.37 3.24 0.43
Zn -3.34 4.32 1.24
S -2.74 5.75 -0.31
Zn 0.02 -0.29 -0.19
S -0.29 0.14 2.04
Zn -1.77 1.79 1.87
S -3.69 2.65 2.49
Zn -3.18 -1.86 -1.94
S -3.80 -2.10 0.12
Zn -4.30 -4.20 0.53
S -4.84 -6.03 1.51
Zn -1.34 -2.72 0.12
S -0.48 -2.69 2.37
Zn -2.01 -4.43 2.38
S -4.07 -4.82 3.10
Zn 2.34 -2.82 -1.16
S 2.78 -4.29 0.49
Zn 0.61 -4.33 1.04
S -1.34 -5.17 0.26
Zn 2.12 -0.09 -2.29
S 2.43 -0.77 0.04
Zn 3.20 -2.42 1.76
S 4.17 -1.50 3.45

Heated to 2200 K, 1.5 ps at each temperature: Zn18S20 and Zn


Wheel of single atoms of C and O, C13O14

Start (Å):
O 3.70 0.04 0.07
C 3.58 1.32 0.09
O 2.92 2.32 0.01
C 1.84 3.34 -0.05
O 0.65 3.57 -0.09
C -0.61 3.60 0.02
O -1.82 3.37 -0.02
C -2.73 2.36 0.01
O -3.42 1.35 0.04
C -3.77 0.10 0.01
O -3.56 -1.25 0.10
C -2.90 -2.44 0.03
O -1.89 -3.28 -0.01
C -0.63 -3.59 -0.06
O 0.69 -3.64 -0.01
C 1.90 -3.31 0.04
O 2.86 -2.29 -0.02
C 3.39 -1.26 0.01
O -2.46 0.05 -0.06
C -1.28 -0.08 -0.05
O -0.06 0.04 0.03
C 1.18 -0.06 0.04
O 2.54 0.02 -0.01
C -0.02 -2.51 0.06
O 0.12 -1.33 -0.06
C 0.04 1.17 0.01
O -0.00 2.48 -0.04

Relaxed: C3O2, 3 CO2, C2O and 5 CO
Energy released: 10913 kJ/mol, ±2%

Relaxed positions (Å):
O 5.02 0.86 0.00
C 4.37 1.80 0.17
O 3.73 2.75 0.35
C 3.94 5.99 0.02
O 2.92 5.87 -0.45
C 0.16 4.12 0.55
O -2.94 3.46 -0.13
C -4.04 3.64 0.18
O -5.14 3.83 0.48
C -5.56 -0.12 0.13
O -3.88 -3.02 0.57
C -3.16 -3.20 -0.31
O -2.46 -3.39 -1.23
C -0.78 -4.28 -0.20
O 1.99 -5.25 0.33
C 2.44 -6.28 0.31
O 3.48 -2.24 0.35
C 4.49 -2.49 -0.07
O -4.74 0.66 0.23
C -1.62 -0.61 0.21
O -1.50 0.58 0.69
C 0.84 0.13 -0.12
O 1.92 0.37 -0.48
C -0.03 -3.35 -0.83
O 0.73 -2.60 -1.32
C -0.25 -0.26 0.51
O 0.34 3.09 0.13

Heated to 2200 K, 1.5 ps at each temperature: C3O, 3 CO2 (carbon dioxide) and 7 CO (carbon monoxide)